Electron affinities of radicals, calculated (gas phase, 298.15 K, machine-learned potential, ±2 kJ/mol)

radical,anion,electron affinity (kJ/mol)
[CH2]C(=O)c1cocn1,[CH2-]C(=O)c1cocn1,199.2
CCC[N]c1cccc(C(F)(F)F)c1,CCC[N-]c1cccc(C(F)(F)F)c1,204.5